Acidities (computed, isolated molecules, 298.15 K, machine-learned potential, ±0.6 kcal/mol):

CC(C)(C)N1CCc2c(C(F)F)nc3nc(NN)nnc3c21

ion formed                                  atom  deprotonation enthalpy (kcal/mol)
CC(C)(C)N1CCc2c(C(F)F)nc3nc([N-]N)nnc3c21   N     338.8
CC(C)(C)N1CCc2c(C(F)F)nc3nc(N[NH-])nnc3c21  N     351.8

CC(C)(C)COC(=O)C(O)C#N

ion formed                 atom  deprotonation enthalpy (kcal/mol)
CC(C)(C)COC(=O)[C-](O)C#N  C     340.4
CC(C)(C)COC(=O)C([O-])C#N  O     348.1